# Enthalpies of homolysis (calculated, isolated molecules, 298.15 K, machine-learned potential, ±3 kJ/mol)

## CCc1cccc(C(=O)NC[N+](=O)[O-])c1

bond: radicals formed | enthalpy of homolysis (kJ/mol)
- C-C: [CH3] + [CH2]c1cccc(C(=O)NC[N+](=O)[O-])c1 | 327
- C-C: [CH2]C + O=C(NC[N+](=O)[O-])c1c[c]ccc1 | 431
- C-C: CCc1c[c]ccc1 + O=[C]NC[N+](=O)[O-] | 436
- C-N: CCc1cccc([C]=O)c1 + [NH]C[N+](=O)[O-] | 400
- C-N: CCc1cccc(C([NH])=O)c1 + [CH2][N+](=O)[O-] | 400
- C-H: [CH2]Cc1cccc(C(=O)NC[N+](=O)[O-])c1 + [H] | 427
- C-H: C[CH]c1cccc(C(=O)NC[N+](=O)[O-])c1 + [H] | 367
- C-H: CCc1[c]ccc(C(=O)NC[N+](=O)[O-])c1 + [H] | 472
- C-H: CCc1c[c]cc(C(=O)NC[N+](=O)[O-])c1 + [H] | 472
- C-H: CCc1cc[c]c(C(=O)NC[N+](=O)[O-])c1 + [H] | 466
- N-H: CCc1cccc(C(=O)[N]C[N+](=O)[O-])c1 + [H] | 459
- C-H: CCc1cccc(C(=O)N[CH][N+](=O)[O-])c1 + [H] | 365
- C-H: CCc1[c]c(C(=O)NC[N+](=O)[O-])ccc1 + [H] | 465
- C-N: [CH2]NC(=O)c1cccc(CC)c1 + O=[N+][O-] | 231

## CCc1cccc(C(=O)NCc2ccccc2)c1

- C-C: [CH3] + [CH2]c1cccc(C(=O)NCc2ccccc2)c1 | 326
- C-C: [CH2]C + O=C(NCc1ccccc1)c1c[c]ccc1 | 429
- C-C: CCc1c[c]ccc1 + O=[C]NCc1ccccc1 | 425
- C-N: CCc1cccc([C]=O)c1 + [NH]Cc1ccccc1 | 405
- C-N: CCc1cccc(C([NH])=O)c1 + [CH2]c1ccccc1 | 344
- C-C: [CH2]NC(=O)c1cccc(CC)c1 + [c]1ccccc1 | 401
- C-H: [CH2]Cc1cccc(C(=O)NCc2ccccc2)c1 + [H] | 426
- C-H: C[CH]c1cccc(C(=O)NCc2ccccc2)c1 + [H] | 368
- C-H: CCc1[c]ccc(C(=O)NCc2ccccc2)c1 + [H] | 472
- C-H: CCc1c[c]cc(C(=O)NCc2ccccc2)c1 + [H] | 471
- C-H: CCc1cc[c]c(C(=O)NCc2ccccc2)c1 + [H] | 465
- N-H: CCc1cccc(C(=O)[N]Cc2ccccc2)c1 + [H] | 446
- C-H: CCc1cccc(C(=O)N[CH]c2ccccc2)c1 + [H] | 343
- C-H: CCc1cccc(C(=O)NCc2[c]cccc2)c1 + [H] | 470
- C-H: CCc1cccc(C(=O)NCc2c[c]ccc2)c1 + [H] | 471
- C-H: CCc1cccc(C(=O)NCc2cc[c]cc2)c1 + [H] | 472
- C-H: CCc1[c]c(C(=O)NCc2ccccc2)ccc1 + [H] | 463

## CN(C)CNC(=O)c1cccc(C#N)c1

- C-N: [CH3] + C[N]CNC(=O)c1cccc(C#N)c1 | 333
- C-N: C[N]C + [CH2]NC(=O)c1cccc(C#N)c1 | 317
- C-N: [CH2]N(C)C + N#Cc1cccc(C([NH])=O)c1 | 375
- C-N: CN(C)C[NH] + N#Cc1cccc([C]=O)c1 | 410
- C-C: CN(C)CN[C]=O + N#Cc1c[c]ccc1 | 421
- C-C: CN(C)CNC(=O)c1c[c]ccc1 + [C]#N | 557
- C-H: [CH2]N(C)CNC(=O)c1cccc(C#N)c1 + [H] | 397
- C-H: CN(C)[CH]NC(=O)c1cccc(C#N)c1 + [H] | 386
- N-H: CN(C)C[N]C(=O)c1cccc(C#N)c1 + [H] | 447
- C-H: CN(C)CNC(=O)c1[c]ccc(C#N)c1 + [H] | 466
- C-H: CN(C)CNC(=O)c1c[c]cc(C#N)c1 + [H] | 475
- C-H: CN(C)CNC(=O)c1cc[c]c(C#N)c1 + [H] | 480
- C-H: CN(C)CNC(=O)c1[c]c(C#N)ccc1 + [H] | 470

## CN(C)CNC(=O)c1cccc(C(=O)O)c1

- C-N: [CH3] + C[N]CNC(=O)c1cccc(C(=O)O)c1 | 331
- C-N: C[N]C + [CH2]NC(=O)c1cccc(C(=O)O)c1 | 313
- C-N: [CH2]N(C)C + [NH]C(=O)c1cccc(C(=O)O)c1 | 373
- C-N: CN(C)C[NH] + O=[C]c1cccc(C(=O)O)c1 | 406
- C-C: CN(C)CN[C]=O + O=C(O)c1c[c]ccc1 | 420
- C-C: CN(C)CNC(=O)c1c[c]ccc1 + O=[C]O | 445
- C-O: CN(C)CNC(=O)c1cccc([C]=O)c1 + [OH] | 457
- C-H: [CH2]N(C)CNC(=O)c1cccc(C(=O)O)c1 + [H] | 389
- C-H: CN(C)[CH]NC(=O)c1cccc(C(=O)O)c1 + [H] | 383
- N-H: CN(C)C[N]C(=O)c1cccc(C(=O)O)c1 + [H] | 443
- C-H: CN(C)CNC(=O)c1[c]ccc(C(=O)O)c1 + [H] | 466
- C-H: CN(C)CNC(=O)c1c[c]cc(C(=O)O)c1 + [H] | 473
- C-H: CN(C)CNC(=O)c1cc[c]c(C(=O)O)c1 + [H] | 477
- O-H: CN(C)CNC(=O)c1cccc(C([O])=O)c1 + [H] | 457
- C-H: CN(C)CNC(=O)c1[c]c(C(=O)O)ccc1 + [H] | 468

## CN(C)CNC(=O)c1cccc(C(C)(C)C)c1

- C-N: [CH3] + C[N]CNC(=O)c1cccc(C(C)(C)C)c1 | 333
- C-N: C[N]C + [CH2]NC(=O)c1cccc(C(C)(C)C)c1 | 316
- C-N: [CH2]N(C)C + CC(C)(C)c1cccc(C([NH])=O)c1 | 372
- C-N: CN(C)C[NH] + CC(C)(C)c1cccc([C]=O)c1 | 405
- C-C: CN(C)CN[C]=O + CC(C)(C)c1c[c]ccc1 | 422
- C-C: CN(C)CNC(=O)c1c[c]ccc1 + C[C](C)C | 414
- C-C: C[C](C)c1cccc(C(=O)NCN(C)C)c1 + [CH3] | 318
- C-H: [CH2]N(C)CNC(=O)c1cccc(C(C)(C)C)c1 + [H] | 385
- C-H: CN(C)[CH]NC(=O)c1cccc(C(C)(C)C)c1 + [H] | 388
- N-H: CN(C)C[N]C(=O)c1cccc(C(C)(C)C)c1 + [H] | 444
- C-H: CN(C)CNC(=O)c1[c]ccc(C(C)(C)C)c1 + [H] | 464
- C-H: CN(C)CNC(=O)c1c[c]cc(C(C)(C)C)c1 + [H] | 471
- C-H: CN(C)CNC(=O)c1cc[c]c(C(C)(C)C)c1 + [H] | 467
- C-H: [CH2]C(C)(C)c1cccc(C(=O)NCN(C)C)c1 + [H] | 429
- C-H: CN(C)CNC(=O)c1[c]c(C(C)(C)C)ccc1 + [H] | 458

## CN(C)CNC(=O)c1cccc(C(F)(F)F)c1

- C-N: [CH3] + C[N]CNC(=O)c1cccc(C(F)(F)F)c1 | 333
- C-N: C[N]C + [CH2]NC(=O)c1cccc(C(F)(F)F)c1 | 317
- C-N: [CH2]N(C)C + [NH]C(=O)c1cccc(C(F)(F)F)c1 | 375
- C-N: CN(C)C[NH] + O=[C]c1cccc(C(F)(F)F)c1 | 409
- C-C: CN(C)CN[C]=O + FC(F)(F)c1c[c]ccc1 | 422
- C-C: CN(C)CNC(=O)c1c[c]ccc1 + F[C](F)F | 461
- C-F: CN(C)CNC(=O)c1cccc([C](F)F)c1 + [F] | 499
- C-H: [CH2]N(C)CNC(=O)c1cccc(C(F)(F)F)c1 + [H] | 385
- C-H: CN(C)[CH]NC(=O)c1cccc(C(F)(F)F)c1 + [H] | 386
- N-H: CN(C)C[N]C(=O)c1cccc(C(F)(F)F)c1 + [H] | 446
- C-H: CN(C)CNC(=O)c1[c]ccc(C(F)(F)F)c1 + [H] | 466
- C-H: CN(C)CNC(=O)c1c[c]cc(C(F)(F)F)c1 + [H] | 475
- C-H: CN(C)CNC(=O)c1cc[c]c(C(F)(F)F)c1 + [H] | 479
- C-H: CN(C)CNC(=O)c1[c]c(C(F)(F)F)ccc1 + [H] | 469

## CN(C)CNC(=O)c1cccc(C(N)=O)c1

- C-N: [CH3] + C[N]CNC(=O)c1cccc(C(N)=O)c1 | 333
- C-N: C[N]C + [CH2]NC(=O)c1cccc(C(N)=O)c1 | 316
- C-N: [CH2]N(C)C + [NH]C(=O)c1cccc(C(N)=O)c1 | 375
- C-N: CN(C)C[NH] + NC(=O)c1cccc([C]=O)c1 | 408
- C-C: CN(C)CN[C]=O + NC(=O)c1c[c]ccc1 | 424
- C-C: CN(C)CNC(=O)c1c[c]ccc1 + N[C]=O | 423
- C-N: CN(C)CNC(=O)c1cccc([C]=O)c1 + [NH2] | 413
- C-H: [CH2]N(C)CNC(=O)c1cccc(C(N)=O)c1 + [H] | 386
- C-H: CN(C)[CH]NC(=O)c1cccc(C(N)=O)c1 + [H] | 386
- N-H: CN(C)C[N]C(=O)c1cccc(C(N)=O)c1 + [H] | 445
- C-H: CN(C)CNC(=O)c1[c]ccc(C(N)=O)c1 + [H] | 464
- C-H: CN(C)CNC(=O)c1c[c]cc(C(N)=O)c1 + [H] | 473
- C-H: CN(C)CNC(=O)c1cc[c]c(C(N)=O)c1 + [H] | 465
- N-H: CN(C)CNC(=O)c1cccc(C([NH])=O)c1 + [H] | 463
- C-H: CN(C)CNC(=O)c1[c]c(C(N)=O)ccc1 + [H] | 463

## CN(C)CNC(=O)c1cccc(C=O)c1

- C-N: [CH3] + C[N]CNC(=O)c1cccc(C=O)c1 | 333
- C-N: C[N]C + [CH2]NC(=O)c1cccc(C=O)c1 | 316
- C-N: [CH2]N(C)C + [NH]C(=O)c1cccc(C=O)c1 | 375
- C-N: CN(C)C[NH] + O=[C]c1cccc(C=O)c1 | 409
- C-C: CN(C)CN[C]=O + O=Cc1c[c]ccc1 | 422
- C-C: CN(C)CNC(=O)c1c[c]ccc1 + [CH]=O | 415
- C-H: [CH2]N(C)CNC(=O)c1cccc(C=O)c1 + [H] | 387
- C-H: CN(C)[CH]NC(=O)c1cccc(C=O)c1 + [H] | 385
- N-H: CN(C)C[N]C(=O)c1cccc(C=O)c1 + [H] | 446
- C-H: CN(C)CNC(=O)c1[c]ccc(C=O)c1 + [H] | 468
- C-H: CN(C)CNC(=O)c1c[c]cc(C=O)c1 + [H] | 473
- C-H: CN(C)CNC(=O)c1cc[c]c(C=O)c1 + [H] | 475
- C-H: CN(C)CNC(=O)c1cccc([C]=O)c1 + [H] | 382
- C-H: CN(C)CNC(=O)c1[c]c(C=O)ccc1 + [H] | 471